Computed tautomeric equilibria (gas phase, 298.15 K, ±0.02 eV)

tautomer A	tautomer B	ΔH (A to B) (eV)	ΔG (A to B) (eV)	B at equilibrium (%)
O=NOC[N+](=O)[O-]	O=NOC=[N+]([O-])O	0.728	0.702	<1
CC(C)(C)C1CCCC(C(=O)O)O1	CC(C)(C)C1CCCC(=C(O)O)O1	1.031	0.991	<1
NC(=O)Nc1ccc([N+](=O)[O-])cc1	N=C(O)Nc1ccc([N+](=O)[O-])cc1	0.658	0.671	<1
NC(=O)Nc1ccc([N+](=O)[O-])cc1	NC(O)=Nc1ccc([N+](=O)[O-])cc1	0.479	0.486	<1
CC(=O)CCNC(=O)C(N)F	C=C(O)CCN=C(O)C(N)F	1.178	1.241	<1
CC(=O)CCNC(=O)C(N)F	CC(O)=CCN=C(O)C(N)F	1.102	1.141	<1
CC(=O)CCNC(=O)C(N)F	CC(=O)CCNC(O)C(=N)F	0.953	0.960	<1
CC(=O)CCNC(=O)C(N)F	CC(O)=CCNC(O)=C(N)F	1.742	1.800	<1
COCN=CCC=O	COCN=CC=CO	-0.206	-0.131	>99
COCN=CCC=O	COCNC=CC=O	-0.273	-0.250	>99
C#CCc1cc(OC)n[nH]1	C#CCc1cc(OC)[nH]n1	0.107	0.099	2
CC(=O)Nc1ccc(P(=O)(O)O)cc1	C=C(O)Nc1ccc(P(=O)(O)O)cc1	1.023	1.051	<1